Computed bonds broken and formed (gas phase, 298.15 K, bond dissociation enthalpies in kcal/mol, from a machine-learned potential, ±0.5 kcal/mol):

Cc1ncncc1Cl + N -> Nc1ncncc1Cl + C: ΔH -5.4 kcal/mol
  broken: C-C in Cc1ncncc1Cl 102.3, N-H in N 107.2
  formed: C-N in Nc1ncncc1Cl 110.2, C-H in C 104.7